**Electron affinities of radicals, computed (isolated molecules, 298.15 K, ±1.8 kJ/mol)**

{"radical": "CS[CH]C(=O)NO", "anion": "CS[CH-]C(=O)NO", "electron_affinity_kj_per_mol": 202.4}
{"radical": "CSCC(=O)[N]O", "anion": "CSCC(=O)[N-]O", "electron_affinity_kj_per_mol": 252.9}
{"radical": "CSCC(=O)N[O]", "anion": "CSCC(=O)N[O-]", "electron_affinity_kj_per_mol": 174.9}